## Enthalpies of isomers of C6H9ClN2 (calculated, gas phase, 298.15 K, ±0.19 kcal/mol)

isomer: ΔH relative to the lowest isomer listed (kcal/mol)
N#C[C@@H]1CC[C@H](Cl)NC1: 4.7
N#C[C@@H]1CC[C@@H](Cl)NC1: 0.0